# Bond lengths and angles of O=C(N[C@@]12OCC[C@H]1CCS2)c1ccccc1, calculated (isolated molecules, atoms numbered as in the SMILES, hydrogens last)

bond: length (Å)
O1=C2: 1.218
C2-N3: 1.367
N3-C4: 1.470
C4-O5: 1.404
O5-C6: 1.459
C6-C7: 1.545
C7-C8: 1.515
C8-C9: 1.507
C9-C10: 1.548
C10-S11: 1.850
C2-C12: 1.501
C12:C13: 1.394
C13:C14: 1.388
C14:C15: 1.392
C15:C16: 1.390
C16:C17: 1.391
C8-C4: 1.521
C17:C12: 1.395
S11-C4: 1.810

angle: value (degrees)
O1-C2-N3: 124.2
O1-C2-C12: 121.0
N3-C2-C12: 114.8
C2-N3-C4: 128.5
N3-C4-O5: 103.7
N3-C4-C8: 116.0
N3-C4-S11: 113.7
O5-C4-C8: 103.0
O5-C4-S11: 117.2
C8-C4-S11: 103.4
C4-O5-C6: 106.3
O5-C6-C7: 107.5
C6-C7-C8: 99.3
C7-C8-C9: 129.7